Conformers (computed, isolated molecules, atoms numbered as in the SMILES, hydrogens last, from a machine-learned potential, ±0.004 eV):

**C=CCC(=O)/N=C/c1ccc(C)cc1**

| conformer | shape | ΔE (eV) |
| --- | --- | --- |
| 1 | C1-C2-C3-C4 -129°; C2-C3-C4-O5 -13°; C3-C4-N6-C7 -142°; N6-C7-C8-C9 180° | 0.000 |
| 2 | C1-C2-C3-C4 -118°; C2-C3-C4-O5 130°; C3-C4-N6-C7 140°; N6-C7-C8-C9 0° | 0.005 |
| 3 | C1-C2-C3-C4 -116°; C2-C3-C4-O5 133°; C3-C4-N6-C7 141°; N6-C7-C8-C9 180° | 0.009 |
| 4 | C1-C2-C3-C4 -121°; C2-C3-C4-O5 -74°; C3-C4-N6-C7 142°; N6-C7-C8-C9 -178° | 0.039 |

**C=CCC(=O)/N=C\c1ccc(C)cc1**

| conformer | shape | ΔE (eV) |
| --- | --- | --- |
| 1 | C1-C2-C3-C4 -123°; C2-C3-C4-O5 -18°; C3-C4-N6-C7 -86°; N6-C7-C8-C9 167° | 0.000 |
| 2 | C1-C2-C3-C4 -125°; C2-C3-C4-O5 -21°; C3-C4-N6-C7 -93°; N6-C7-C8-C9 -2° | 0.002 |
| 3 | C1-C2-C3-C4 -117°; C2-C3-C4-O5 130°; C3-C4-N6-C7 100°; N6-C7-C8-C9 -162° | 0.027 |

**C=CCC(=O)/N=C/c1ccc([N+](=O)[O-])cc1**

| conformer | shape | ΔE (eV) |
| --- | --- | --- |
| 1 | C1-C2-C3-C4 128°; C2-C3-C4-O5 14°; C3-C4-N6-C7 139°; N6-C7-C8-C9 1°; C10-C11-N12-O13 -179° | 0.000 |
| 2 | C1-C2-C3-C4 -115°; C2-C3-C4-O5 130°; C3-C4-N6-C7 137°; N6-C7-C8-C9 0°; C10-C11-N12-O13 2° | 0.005 |

**C=CCC(=O)/N=C/c1ccccc1**

| conformer | shape | ΔE (eV) |
| --- | --- | --- |
| 1 | C1-C2-C3-C4 -129°; C2-C3-C4-O5 -13°; C3-C4-N6-C7 -140°; N6-C7-C8-C9 1° | 0.000 |
| 2 | C1-C2-C3-C4 -118°; C2-C3-C4-O5 129°; C3-C4-N6-C7 139°; N6-C7-C8-C9 -179° | 0.005 |